**Computed bonds broken and formed (isolated molecules, 298.15 K, bond dissociation enthalpies in kJ/mol, from a machine-learned potential, ±2 kJ/mol)**

C#Cc1csc([N+](=O)[O-])n1 + O (water) → C#Cc1csc(O)n1 + O=[NH+][O-]; broken C-N in C#Cc1csc([N+](=O)[O-])n1 270.9, O-H in O (water) 496.4; formed C-O in C#Cc1csc(O)n1 474.9, N-H in O=[NH+][O-] 294.5; ΔH 767.3 - 769.4 = -2.1 kJ/mol